Conformers (computed, isolated molecules, atoms numbered as in the SMILES, hydrogens last, machine-learned potential, ±0.004 eV)

N[C@H](F)COc1ccccc1:

| conformer | shape | ΔE (eV) |
| --- | --- | --- |
| 1 | H12-N1-C2-F3 -57°; N1-C2-C4-O5 52°; C2-C4-O5-C6 178°; C4-O5-C6-C7 3° | 0.000 |
| 2 | H12-N1-C2-F3 68°; N1-C2-C4-O5 47°; C2-C4-O5-C6 106°; C4-O5-C6-C7 155° | 0.041 |
| 3 | H12-N1-C2-F3 -65°; N1-C2-C4-O5 -71°; C2-C4-O5-C6 180°; C4-O5-C6-C7 -1° | 0.054 |
| 4 | H12-N1-C2-F3 -63°; N1-C2-C4-O5 -175°; C2-C4-O5-C6 79°; C4-O5-C6-C7 -179° | 0.075 |
| 5 | H12-N1-C2-F3 -64°; N1-C2-C4-O5 -69°; C2-C4-O5-C6 -79°; C4-O5-C6-C7 -2° | 0.084 |

N[C@H](F)Cc1ccc(C(F)(F)F)cc1:

| conformer | shape | ΔE (eV) |
| --- | --- | --- |
| 1 | H15-N1-C2-F3 63°; N1-C2-C4-C5 53°; C2-C4-C5-C6 -100°; C7-C8-C9-F10 -33° | 0.000 |
| 2 | H15-N1-C2-F3 -59°; N1-C2-C4-C5 -177°; C2-C4-C5-C6 -82°; C7-C8-C9-F10 156° | 0.041 |
| 3 | H15-N1-C2-F3 -64°; N1-C2-C4-C5 -74°; C2-C4-C5-C6 -101°; C7-C8-C9-F10 174° | 0.054 |
| 4 | H15-N1-C2-F3 161°; N1-C2-C4-C5 -66°; C2-C4-C5-C6 -77°; C7-C8-C9-F10 -155° | 0.190 |
| 5 | H15-N1-C2-F3 159°; N1-C2-C4-C5 -67°; C2-C4-C5-C6 -75°; C7-C8-C9-F10 156° | 0.190 |

N[C@H](F)Cc1ccc(Cl)cc1:

| conformer | shape | ΔE (eV) |
| --- | --- | --- |
| 1 | H12-N1-C2-F3 63°; N1-C2-C4-C5 53°; C2-C4-C5-C6 -101° | 0.000 |
| 2 | H12-N1-C2-F3 -59°; N1-C2-C4-C5 -176°; C2-C4-C5-C6 101° | 0.045 |
| 3 | H12-N1-C2-F3 59°; N1-C2-C4-C5 -76°; C2-C4-C5-C6 -102° | 0.056 |
| 4 | H12-N1-C2-F3 160°; N1-C2-C4-C5 -67°; C2-C4-C5-C6 -76° | 0.186 |

NC[C@H](F)B(O)O:

| conformer | shape | ΔE (eV) |
| --- | --- | --- |
| 1 | H8-N1-C2-C3 -68°; N1-C2-C3-F4 64°; C2-C3-B5-O6 -150°; C3-B5-O6-H13 -178°; C3-B5-O7-H14 -1°; hydrogen bond O7-H···N1 1.89 Å | 0.000 |
| 2 | H8-N1-C2-C3 -66°; N1-C2-C3-F4 -167°; C2-C3-B5-O6 -53°; C3-B5-O6-H13 179°; C3-B5-O7-H14 0° | 0.114 |
| 3 | H8-N1-C2-C3 170°; N1-C2-C3-F4 -66°; C2-C3-B5-O6 -58°; C3-B5-O6-H13 -179°; C3-B5-O7-H14 0° | 0.159 |
| 4 | H8-N1-C2-C3 177°; N1-C2-C3-F4 69°; C2-C3-B5-O6 124°; C3-B5-O6-H13 -2°; C3-B5-O7-H14 6° | 0.173 |